## Bond strengths (computed, isolated molecules, 298.15 K, ±2 kJ/mol)

### Cc1cccc(-c2ccccc2)c1

bond,radicals formed,bond dissociation enthalpy (kJ/mol)
C-H,[CH2]c1cccc(-c2ccccc2)c1 + hydrogen atom ([H]),375
C-C,methyl radical ([CH3]) + [c]1cccc(-c2ccccc2)c1,432
C-H,Cc1[c]c(-c2ccccc2)ccc1 + hydrogen atom ([H]),470
C-H,Cc1c[c]cc(-c2ccccc2)c1 + hydrogen atom ([H]),471
C-H,Cc1cccc(-c2[c]cccc2)c1 + hydrogen atom ([H]),471
C-H,Cc1cccc(-c2c[c]ccc2)c1 + hydrogen atom ([H]),471
C-H,Cc1[c]ccc(-c2ccccc2)c1 + hydrogen atom ([H]),472
C-H,Cc1cc[c]c(-c2ccccc2)c1 + hydrogen atom ([H]),472
C-H,Cc1cccc(-c2cc[c]cc2)c1 + hydrogen atom ([H]),473
C-C,Cc1c[c]ccc1 + phenyl radical ([c]1ccccc1),493

### CC(=O)n1nc(C(N)(CS)c2nnn[nH]2)c2c1NCC2

bond,radicals formed,bond dissociation enthalpy (kJ/mol)
C-C,CC(=O)n1nc([C](N)c2nnn[nH]2)c2c1NCC2 + [CH2]S,241
C-N,CC(=O)n1nc([C](CS)c2nnn[nH]2)c2c1NCC2 + amino radical ([NH2]),281
C-S,[CH2]C(N)(c1nnn[nH]1)c1nn(C(C)=O)c2c1CCN2 + sulfanyl radical ([SH]),320
C-N,acetyl radical (C[C]=O) + NC(CS)(C1=N[N]C2=C1CCN2)c1nnn[nH]1,324
N-H,CC(=O)n1nc(C(N)(CS)c2nnn[nH]2)c2c1[N]CC2 + hydrogen atom ([H]),348
S-H,CC(=O)n1nc(C(N)(C[S])c2nnn[nH]2)c2c1NCC2 + hydrogen atom ([H]),361
C-H,CC(=O)n1nc(C(N)(CS)c2nnn[nH]2)c2c1NC[CH]2 + hydrogen atom ([H]),365
C-H,CC(=O)n1nc(C(N)(CS)c2nnn[nH]2)c2c1N[CH]C2 + hydrogen atom ([H]),383
C-C,methyl radical ([CH3]) + NC(CS)(c1nnn[nH]1)c1nn([C]=O)c2c1CCN2,390
C-H,CC(=O)n1nc(C(N)([CH]S)c2nnn[nH]2)c2c1NCC2 + hydrogen atom ([H]),394
C-C,CC(=O)n1n[c]c2c1NCC2 + N[C](CS)c1nnn[nH]1,394
C-H,[CH2]C(=O)n1nc(C(N)(CS)c2nnn[nH]2)c2c1NCC2 + hydrogen atom ([H]),405
C-C,CC(=O)n1nc([C](N)CS)c2c1NCC2 + [c]1nnn[nH]1,406
N-H,CC(=O)n1nc(C([NH])(CS)c2nnn[nH]2)c2c1NCC2 + hydrogen atom ([H]),431
N-H,CC(=O)n1nc(C(N)(CS)C2=NN=N[N]2)c2c1NCC2 + hydrogen atom ([H]),464

### [N-]=[N+]=CC(=O)Cc1ccc([N+](=O)[O-])cc1

bond,radicals formed,bond dissociation enthalpy (kJ/mol)
C-C,[N-]=[N+]=C[C]=O + [CH2]c1ccc([N+](=O)[O-])cc1,294
C-N,[N-]=[N+]=CC(=O)Cc1cc[c]cc1 + O=[N+][O-],307
C-H,[N-]=[N+]=CC(=O)[CH]c1ccc([N+](=O)[O-])cc1 + hydrogen atom ([H]),359
C-C,[CH]=[N+]=[N-] + O=[C]Cc1ccc([N+](=O)[O-])cc1,375
C-C,[CH2]C(=O)C=[N+]=[N-] + O=[N+]([O-])c1cc[c]cc1,410
C-H,[N-]=[N+]=[C]C(=O)Cc1ccc([N+](=O)[O-])cc1 + hydrogen atom ([H]),441
C-H,[N-]=[N+]=CC(=O)Cc1[c]cc([N+](=O)[O-])cc1 + hydrogen atom ([H]),478
C-H,[N-]=[N+]=CC(=O)Cc1c[c]c([N+](=O)[O-])cc1 + hydrogen atom ([H]),483

### FC(F)C(Br)Cc1ccncc1

bond,radicals formed,bond dissociation enthalpy (kJ/mol)
C-Br,FC(F)[CH]Cc1ccncc1 + bromine atom ([Br]),293
C-C,FC(F)[CH]Br + [CH2]c1ccncc1,331
C-H,FC(F)C(Br)[CH]c1ccncc1 + hydrogen atom ([H]),371
C-C,F[CH]F + Br[CH]Cc1ccncc1,386
C-H,FC(F)[C](Br)Cc1ccncc1 + hydrogen atom ([H]),411
C-H,F[C](F)C(Br)Cc1ccncc1 + hydrogen atom ([H]),418
C-C,[CH2]C(Br)C(F)F + [c]1ccncc1,424
C-H,FC(F)C(Br)Cc1c[c]ncc1 + hydrogen atom ([H]),450
C-H,FC(F)C(Br)Cc1[c]cncc1 + hydrogen atom ([H]),473
C-F,fluorine atom ([F]) + F[CH]C(Br)Cc1ccncc1,489

### CS(=O)(=O)CC(=O)Nc1ccccc1

bond,radicals formed,bond dissociation enthalpy (kJ/mol)
C-S,C[S](=O)=O + [CH2]C(=O)Nc1ccccc1,289
C-S,methyl radical ([CH3]) + O=C(C[S](=O)=O)Nc1ccccc1,312
C-N,CS(=O)(=O)C[C]=O + [NH]c1ccccc1,371
C-C,[CH2]S(C)(=O)=O + O=[C]Nc1ccccc1,382
N-H,CS(=O)(=O)CC(=O)[N]c1ccccc1 + hydrogen atom ([H]),409
C-H,CS(=O)(=O)[CH]C(=O)Nc1ccccc1 + hydrogen atom ([H]),416
C-H,[CH2]S(=O)(=O)CC(=O)Nc1ccccc1 + hydrogen atom ([H]),439
C-H,CS(=O)(=O)CC(=O)Nc1c[c]ccc1 + hydrogen atom ([H]),472
C-N,CS(=O)(=O)CC([NH])=O + phenyl radical ([c]1ccccc1),474
C-H,CS(=O)(=O)CC(=O)Nc1[c]cccc1 + hydrogen atom ([H]),475
C-H,CS(=O)(=O)CC(=O)Nc1cc[c]cc1 + hydrogen atom ([H]),475

### Clc1ccc(C(Br)CC2CC2)cc1

bond,radicals formed,bond dissociation enthalpy (kJ/mol)
C-Br,Clc1ccc([CH]CC2CC2)cc1 + bromine atom ([Br]),250
C-C,Clc1ccc([CH]Br)cc1 + [CH2]C1CC1,318
C-H,Clc1ccc([C](Br)CC2CC2)cc1 + hydrogen atom ([H]),369
C-H,Clc1ccc(C(Br)[CH]C2CC2)cc1 + hydrogen atom ([H]),398
C-Cl,chlorine atom ([Cl]) + BrC(CC1CC1)c1cc[c]cc1,406
C-C,[CH2]C(Br)c1ccc(Cl)cc1 + [CH]1CC1,408
C-C,Clc1cc[c]cc1 + Br[CH]CC1CC1,430
C-H,Clc1ccc(C(Br)C[C]2CC2)cc1 + hydrogen atom ([H]),446
C-H,Clc1ccc(C(Br)CC2[CH]C2)cc1 + hydrogen atom ([H]),456
C-H,Clc1c[c]c(C(Br)CC2CC2)cc1 + hydrogen atom ([H]),473
C-H,Clc1[c]cc(C(Br)CC2CC2)cc1 + hydrogen atom ([H]),479